# Effects of one substituent (calculated, isolated molecules, 298.15 K, machine-learned potential, ±0.03 eV)

## Bond dissociation enthalpy

| substituent | molecule | product | bond dissociation enthalpy (eV) |
| --- | --- | --- | --- |
| methylthio | CSCN(C)C(=O)CN(C)C | CSCN(C)[C]=O + [CH2]N(C)C | 3.331 |
| methyl | CCN(C)C(=O)CN(C)C | CCN(C)[C]=O + [CH2]N(C)C | 3.326 |
| carbamoyl | CN(C)CC(=O)N(C)CC(N)=O | [CH2]N(C)C + CN([C]=O)CC(N)=O | 3.430 |
| trifluoromethyl | CN(C)CC(=O)N(C)CC(F)(F)F | [CH2]N(C)C + CN([C]=O)CC(F)(F)F | 3.416 |
| methoxycarbonyl | COC(=O)CN(C)C(=O)CN(C)C | COC(=O)CN(C)[C]=O + [CH2]N(C)C | 3.431 |

| substituent | molecule | product | bond dissociation enthalpy (eV) |
| --- | --- | --- | --- |
| trifluoromethyl | O=S(=O)(NCC1CC1)c1cccc(C(F)(F)F)c1 | O=S(=O)(NCC1CC1)c1cc[c]c(C(F)(F)F)c1 + [H] | 4.971 |
| acetoxy | CC(=O)Oc1cccc(S(=O)(=O)NCC2CC2)c1 | CC(=O)Oc1[c]ccc(S(=O)(=O)NCC2CC2)c1 + [H] | 4.991 |
| bromo | O=S(=O)(NCC1CC1)c1cccc(Br)c1 | O=S(=O)(NCC1CC1)c1cc[c]c(Br)c1 + [H] | 4.960 |
| methylthio | CSc1cccc(S(=O)(=O)NCC2CC2)c1 | CSc1[c]ccc(S(=O)(=O)NCC2CC2)c1 + [H] | 4.899 |
| nitro | O=[N+]([O-])c1cccc(S(=O)(=O)NCC2CC2)c1 | O=[N+]([O-])c1[c]ccc(S(=O)(=O)NCC2CC2)c1 + [H] | 5.029 |

## Hydrolysis of the C(=O)-N bond with O

| substituent | molecule | product | reaction enthalpy (eV) |
| --- | --- | --- | --- |
| methylthio | C#CCNC(=O)c1cccc(SC)c1 | C#CCN + CSc1cccc(C(=O)O)c1 | 0.180 |
| methylsulfonyl | C#CCNC(=O)c1cccc(S(C)(=O)=O)c1 | C#CCN + CS(=O)(=O)c1cccc(C(=O)O)c1 | 0.209 |
| nitro | C#CCNC(=O)c1cccc([N+](=O)[O-])c1 | C#CCN + O=C(O)c1cccc([N+](=O)[O-])c1 | 0.198 |
| methoxy | C#CCNC(=O)c1cccc(OC)c1 | C#CCN + COc1cccc(C(=O)O)c1 | 0.182 |
| methyl | C#CCNC(=O)c1cccc(C)c1 | C#CCN + Cc1cccc(C(=O)O)c1 | 0.172 |